Reaction energies (calculated, isolated molecules, 298.15 K, from a machine-learned potential, ±0.02 eV):

| reaction | ΔH (eV) |
| --- | --- |
| OCCC1=CCCC1 + water (O) → OCCC1(O)CCCC1 | -0.426 |
| OCCC1=CCCC1 + hydrogen bromide (Br) → OCCC1(Br)CCCC1 | -0.655 |
| OCCC1=CCCC1 + chlorine (ClCl) → OC(Cl)CC1=CCCC1 + hydrogen chloride (Cl) | -1.478 |
| OCCC1=CCCC1 + hydrogen chloride (Cl) → OCCC1CCCC1Cl | -0.535 |
| OCCC1=CCCC1 + methane (C) → CCC1=CCCC1 + methanol (CO) | 0.293 |
| OCCC1=CCCC1 → C=CC1=CCCC1 + water (O) | 0.243 |
| OCCC1=CCCC1 + water (O) → OCCC1CCCC1O | -0.344 |
| OCCC1=CCCC1 + chlorine (ClCl) → OCCC1=CCCC1Cl + hydrogen chloride (Cl) | -1.395 |
| CNCc1nnno1 + chlorine (ClCl) → ClCNCc1nnno1 + hydrogen chloride (Cl) | -1.377 |
| CNCc1nnno1 + methane (C) → dimethylamine (CNC) + Cc1nnno1 | 0.114 |
| CNCc1nnno1 + chlorine (ClCl) → CNC(Cl)c1nnno1 + hydrogen chloride (Cl) | -1.318 |
| OCC1CN1[SiH3] → C=C1CN1[SiH3] + water (O) | 0.720 |
| OCC1CN1[SiH3] + chlorine (ClCl) → OCC1C(Cl)N1[SiH3] + hydrogen chloride (Cl) | -1.237 |
| OCC1CN1[SiH3] + chlorine (ClCl) → OCC1(Cl)CN1[SiH3] + hydrogen chloride (Cl) | -1.354 |
| OCC1CN1[SiH3] + methane (C) → CC1CN1[SiH3] + methanol (CO) | 0.313 |
| OCC1CN1[SiH3] → O=CC1CN1[SiH3] + hydrogen ([H][H]) | 0.815 |